# Geometry, calculated (isolated molecules, Å, at the energy minimum)

## O/N=C/[C@@H]1CCC[C@@H]2CCN[C@H]21, C9H16N2O

28
O/N=C/[C@@H]1CCC[C@@H]2CCN[C@H]21 C9H16N2O
H 1.3191 -0.2781 2.0719
H -0.3084 1.7591 -1.7715
H -1.0246 -1.6084 0.3188
C 0.3994 1.5821 2.1733
H 0.7339 -3.3108 -0.4064
C -1.1855 1.3249 -1.2816
C -0.1259 -1.2551 -0.2000
C -0.8860 1.0949 0.1855
H 0.2444 2.9096 0.4471
H -1.7700 0.6552 0.6603
H 1.4007 2.0168 2.2396
C -1.5350 -0.0167 -1.9295
O 2.8863 -3.1624 0.4850
H 0.4656 -0.7695 -2.2067
N 2.0557 -2.0274 0.4798
H -2.0078 2.0311 -1.4093
C -0.4049 2.2637 1.0404
H -1.6942 0.1061 -3.0015
C -0.4526 -1.0697 -1.6930
H -0.7575 -2.0242 -2.1262
C 0.2450 0.0974 0.3735
H 3.6846 -2.8346 0.9039
H -0.0790 1.7037 3.1440
H -1.2218 2.8740 1.4205
H -2.4785 -0.3753 -1.5084
N 0.4414 0.1497 1.8134
C 0.9287 -2.3025 -0.0433
H 1.1266 0.4663 -0.1794

Rotational constants (GHz): 1.311, 0.726, 0.497

## O/N=C/[C@@H]1CCC[C@H]2CCN[C@H]21, C9H16N2O

28
O/N=C/[C@@H]1CCC[C@H]2CCN[C@H]21 C9H16N2O
H -1.9806 2.6754 0.8733
C -0.0689 1.1680 -1.1781
H -0.0186 1.4021 2.0398
C 0.8126 -1.5933 -0.6656
C -1.5548 1.6913 0.6841
H -2.1001 0.4102 -0.9910
C 0.2301 0.2002 -2.3176
H 0.6928 -2.6452 -0.4012
H -0.7185 -0.8826 0.6626
H -1.0310 -1.4644 -1.7516
H 1.8809 -1.4269 -0.8424
O 1.2843 -1.4826 3.9056
H 2.1530 -1.0998 1.7611
C 0.5557 0.7830 0.1635
H 0.3386 -1.9073 -2.7490
H -2.0214 2.1085 -1.4229
H -0.3844 0.4534 -3.1840
H 0.6789 -1.6203 4.6373
N 0.4107 -1.2208 2.8349
H -2.1444 0.9623 1.2479
H 0.3291 2.1511 -1.4348
C -1.5526 1.3365 -0.8159
C 0.3480 -0.7107 0.4928
C 1.0646 -1.0424 1.7565
H 1.6296 0.9942 0.1719
H 1.2713 0.3337 -2.6248
N -0.1332 1.6864 1.0754
C 0.0283 -1.2601 -1.9279

Rotational constants (GHz): 1.452, 0.690, 0.522

## C[S@@](=O)[C@H]1C[C@H]1F, C4H7FOS

14
C[S@@](=O)[C@H]1C[C@H]1F C4H7FOS
H 0.0448 0.7552 -1.3001
F -0.4289 -2.5023 -0.7272
H 0.4488 -1.5381 -2.2819
C 1.3073 -0.8546 -0.3294
S -1.1829 0.0336 0.6637
H 0.5075 1.3455 1.7397
H -1.1537 1.8276 2.1821
C 0.0253 -0.1007 -0.6378
H 1.3712 -1.2931 0.6568
C 0.2800 -1.4497 -1.2200
O -2.4651 0.4176 0.0368
H 2.2331 -0.4934 -0.7487
C -0.4959 1.5398 1.3660
H -0.4914 2.3128 0.6001

Rotational constants (GHz): 3.882, 1.657, 1.327

## F/C=C(/Br)C1CC1, C5H6BrF

13
F/C=C(/Br)C1CC1 C5H6BrF
C 1.4995 0.1638 0.5122
F -1.9949 0.7802 -1.1939
C -2.0331 0.0901 -0.0452
H 1.5920 0.4760 -1.6878
H 2.4691 -0.3071 0.5513
C -0.9603 -0.5439 0.4172
C 0.9791 0.6309 -0.8136
H 1.2294 0.7376 1.3860
H 0.3747 1.5232 -0.8310
Br -1.2056 -1.5163 2.0287
H -2.9985 0.1108 0.4349
C 0.3886 -0.5933 -0.1688
H 0.6600 -1.5520 -0.5900

Rotational constants (GHz): 2.528, 1.203, 0.848

## F/C=C(\Br)C1CC1, C5H6BrF

13
F/C=C(\Br)C1CC1 C5H6BrF
C -1.3318 0.8441 -0.1815
C 1.4283 -1.2960 -0.3600
C -0.2905 0.1626 0.6630
F 1.8918 -2.4831 -0.7524
C 0.0526 1.4186 -0.0923
H -0.4152 0.2620 1.7328
C 0.2502 -1.1387 0.2320
H 0.1991 2.3167 0.4868
Br -0.8288 -2.6481 0.5755
H 2.1024 -0.4786 -0.5649
H -2.1328 1.3537 0.3298
H 0.6806 1.3318 -0.9650
H -1.6060 0.3550 -1.1038

Rotational constants (GHz): 2.326, 1.323, 0.886